Acidities, calculated (isolated molecules, 298.15 K, ±1.8 kJ/mol)

C#CCN=C=N

{"ion_formed": "[C-]#CCN=C=N", "atom": "C", "deprotonation_enthalpy_kj_per_mol": 1553.4}

CC(=O)CCN=C=N

{"ion_formed": "CC(=O)[CH-]CN=C=N", "atom": "C", "deprotonation_enthalpy_kj_per_mol": 1493.3}
{"ion_formed": "[CH2-]C(=O)CCN=C=N", "atom": "C", "deprotonation_enthalpy_kj_per_mol": 1506.1}